Computed positions (Å) and forces (eV/Å, ±0.009), a distorted molecule. Atoms in the order of the SMILES, hydrogens last

C#CCC[C@@H](OC(C)=O)c1ccc(N)cc1:

Energy above the relaxed shape: 2.378 eV

Positions:
C1 1.043 2.300 3.815
C2 0.925 1.097 3.532
C3 0.912 -0.363 3.168
C4 -0.108 -0.551 1.955
C5 0.301 0.093 0.824
O6 1.608 -0.347 0.366
C7 2.375 0.441 -0.436
C8 3.654 -0.260 -0.752
O9 2.051 1.489 -0.695
C10 -0.689 -0.095 -0.343
C11 -1.444 1.014 -0.847
C12 -2.366 0.922 -1.902
C13 -2.509 -0.338 -2.373
N14 -3.516 -0.523 -3.397
C15 -1.850 -1.419 -1.900
C16 -0.913 -1.303 -0.861
H17 1.083 3.284 4.110
H18 1.923 -0.667 2.928
H19 0.539 -0.952 4.106
H20 -1.146 -0.229 2.324
H21 -0.200 -1.637 1.870
H22 0.438 1.226 0.927
H23 4.235 0.365 -1.232
H24 3.359 -1.224 -1.400
H25 4.138 -0.676 0.140
H26 -1.212 2.054 -0.464
H27 -2.913 1.820 -2.238
H28 -3.382 -1.324 -3.993
H29 -3.748 0.358 -3.995
H30 -2.004 -2.420 -2.418
H31 -0.369 -2.129 -0.593

Forces:
C1 -0.498 -4.533 -1.081
C2 0.741 1.887 0.677
C3 -1.978 0.861 1.327
C4 -1.286 -2.913 6.758
C5 1.342 4.975 -6.503
O6 -0.064 -1.953 0.880
C7 1.013 -6.254 3.139
C8 -3.371 -5.361 0.957
O9 -1.648 7.325 -2.557
C10 -0.207 3.277 1.169
C11 0.852 1.573 0.447
C12 1.488 1.506 2.382
C13 -3.256 -0.434 -3.473
N14 -0.157 2.016 -0.786
C15 1.046 -2.743 -0.125
C16 -1.869 -0.262 -2.292
H17 0.063 1.469 0.357
H18 0.016 -0.199 -0.182
H19 0.691 0.941 -1.767
H20 1.539 -0.098 -0.733
H21 0.018 -0.004 -0.525
H22 -0.478 -1.421 0.331
H23 3.061 2.836 -2.587
H24 0.817 2.215 1.194
H25 -0.269 0.313 -0.153
H26 -0.261 -1.440 -0.217
H27 0.364 -0.847 0.038
H28 0.121 0.055 0.009
H29 0.864 -2.314 1.658
H30 0.136 1.397 0.851
H31 1.170 -1.872 0.805